Computed bonds broken and formed (gas phase, 298.15 K, bond dissociation enthalpies in kJ/mol, machine-learned potential, ±2 kJ/mol)

C=CCC(=O)N(C)CC + OO (hydrogen peroxide) → CCN(C)C(=O)O + C=CCO (allyl alcohol)
Broken: C-C in C=CCC(=O)N(C)CC 293, O-O in OO (hydrogen peroxide) 210
Formed: C-O in CCN(C)C(=O)O 451, C-O in C=CCO (allyl alcohol) 331
ΔH = 503 - 782 = -279 kJ/mol